Computed deprotonation enthalpies (isolated molecules, 298.15 K, ±1.9 kJ/mol)

**NCC=CCC(F)(F)F**

ion formed	atom	deprotonation enthalpy (kJ/mol)
[NH-]CC=CCC(F)(F)F	N	1624

**NCC=CCC(N)=O**

ion formed	atom	deprotonation enthalpy (kJ/mol)
[NH-]C(=O)CC=CCN	N	1502
NCC=C[CH-]C(N)=O	C	1502

**NCC=CCCO**

ion formed	atom	deprotonation enthalpy (kJ/mol)
NCC=CCC[O-]	O	1540

**NCC=CCCc1ccccc1**

ion formed	atom	deprotonation enthalpy (kJ/mol)
[NH-]CC=CCCc1ccccc1	N	1645

**NCC=CCN**

ion formed	atom	deprotonation enthalpy (kJ/mol)
[NH-]CC=CCN	N	1640

**NCC=CCO**

ion formed	atom	deprotonation enthalpy (kJ/mol)
NCC=CC[O-]	O	1558